**Computed tautomeric equilibria (gas phase, 298.15 K, ±0.4 kcal/mol)**

tautomer A: tautomer B, ΔH (A to B) (kcal/mol), ΔG (A to B) (kcal/mol), B at equilibrium (%)
[O-][N+](O)=C=C(O)C=CO: O=C(C=CO)C[N+](=O)[O-], -57.4, -56.3, >99
O=CC=C(O)C=[N+]([O-])O: O=C(C=CO)C[N+](=O)[O-], -7.6, -8.1, >99
O=C(C=CO)C=[N+]([O-])O: O=C(C=CO)C[N+](=O)[O-], -3.2, -4.5, >99
O=CCC(=O)C[N+](=O)[O-]: O=C(C=CO)C[N+](=O)[O-], -4.5, -3.6, >99